## Conformers (calculated, gas phase, atoms numbered as in the SMILES, hydrogens last, machine-learned potential, ±0.4 kJ/mol)

### COC(=O)[C@@H]1CCC(=O)[C@H](NC(C)=O)C1

conformer	shape	ΔE (kJ/mol)
1	C1-O2-C3-O4 1°; O2-C3-C5-C6 -157°; C8-C10-N11-C12 160°; C10-N11-C12-C13 -174°	0.0
2	C1-O2-C3-O4 0°; O2-C3-C5-C6 -87°; C8-C10-N11-C12 159°; C10-N11-C12-C13 -175°	0.8
3	C1-O2-C3-O4 -1°; O2-C3-C5-C6 -81°; C8-C10-N11-C12 160°; C10-N11-C12-C13 -177°	0.8
4	C1-O2-C3-O4 0°; O2-C3-C5-C6 77°; C8-C10-N11-C12 160°; C10-N11-C12-C13 -174°	3.5
5	C1-O2-C3-O4 0°; O2-C3-C5-C6 64°; C8-C10-N11-C12 159°; C10-N11-C12-C13 -175°	4.6

### COC(=O)[C@@H]1CCC(=O)[C@@H](OC(C)=O)C1

conformer	shape	ΔE (kJ/mol)
1	C1-O2-C3-O4 3°; O2-C3-C5-C6 -178°; C8-C10-O11-C12 -152°; C10-O11-C12-C13 179°	0.0
2	C1-O2-C3-O4 0°; O2-C3-C5-C6 -77°; C8-C10-O11-C12 -157°; C10-O11-C12-C13 180°	3.3
3	C1-O2-C3-O4 0°; O2-C3-C5-C6 -75°; C8-C10-O11-C12 -153°; C10-O11-C12-C13 178°	4.6
4	C1-O2-C3-O4 1°; O2-C3-C5-C6 -166°; C8-C10-O11-C12 -66°; C10-O11-C12-C13 180°	6.6
5	C1-O2-C3-O4 -1°; O2-C3-C5-C6 -71°; C8-C10-O11-C12 -77°; C10-O11-C12-C13 173°	10.2

### COC(=O)[C@@H]1CCC(=O)[C@H](OC(C)=O)C1

conformer	shape	ΔE (kJ/mol)
1	C1-O2-C3-O4 -1°; O2-C3-C5-C6 -72°; C8-C10-O11-C12 74°; C10-O11-C12-C13 -172°	0.0
2	C1-O2-C3-O4 1°; O2-C3-C5-C6 -164°; C8-C10-O11-C12 74°; C10-O11-C12-C13 -172°	0.1
3	C1-O2-C3-O4 -1°; O2-C3-C5-C6 36°; C8-C10-O11-C12 74°; C10-O11-C12-C13 -171°	3.5
4	C1-O2-C3-O4 -1°; O2-C3-C5-C6 -77°; C8-C10-O11-C12 151°; C10-O11-C12-C13 180°	6.7

### CO[C@@H]1C[C@@H](C(=O)O)CCC1=O

conformer	shape	ΔE (kJ/mol)
1	C1-O2-C3-C4 -172°; C4-C5-C6-O7 13°; C5-C6-O8-H20 -179°	0.0
2	C1-O2-C3-C4 -173°; C4-C5-C6-O7 110°; C5-C6-O8-H20 179°	0.6
3	C1-O2-C3-C4 -167°; C4-C5-C6-O7 129°; C5-C6-O8-H20 -178°	3.1
4	C1-O2-C3-C4 -164°; C4-C5-C6-O7 3°; C5-C6-O8-H20 179°	3.2
5	C1-O2-C3-C4 -74°; C4-C5-C6-O7 112°; C5-C6-O8-H20 179°	6.6

### CO[C@@H]1C[C@H](C(=O)O)CCC1=O

conformer	shape	ΔE (kJ/mol)
1	C1-O2-C3-C4 -165°; C4-C5-C6-O7 -110°; C5-C6-O8-H20 -179°	0.0
2	C1-O2-C3-C4 -84°; C4-C5-C6-O7 -136°; C5-C6-O8-H20 177°	0.5
3	C1-O2-C3-C4 -165°; C4-C5-C6-O7 112°; C5-C6-O8-H20 179°	2.7
4	C1-O2-C3-C4 56°; C4-C5-C6-O7 -17°; C5-C6-O8-H20 178°	8.0
5	C1-O2-C3-C4 57°; C4-C5-C6-O7 127°; C5-C6-O8-H20 -179°	11.1

### CO[C@@H]1C[C@@H](C(C)(C)C)CCC1=O

conformer	shape	ΔE (kJ/mol)
1	C1-O2-C3-C4 -172°; C4-C5-C6-C7 -177°	0.0
2	C1-O2-C3-C4 -70°; C4-C5-C6-C7 60°	5.9
3	C1-O2-C3-C4 -166°; C4-C5-C6-C7 73°	13.4
4	C1-O2-C3-C4 -165°; C4-C5-C6-C7 -166°	15.6